Bonds broken and formed (computed, gas phase, 298.15 K, bond dissociation enthalpies in kcal/mol, ±0.4 kcal/mol):

NCC=C=O + chlorine (ClCl) -> NC(Cl)C=C=O + hydrogen chloride (Cl); broken C-H in NCC=C=O 86.9, Cl-Cl in chlorine (ClCl) 57.8; formed C-Cl in NC(Cl)C=C=O 76.2, H-Cl in hydrogen chloride (Cl) 103.0; ΔH 144.7 - 179.2 = -34.5 kcal/mol